Enthalpies of isomers of C12H12BrClN4O3 (computed, gas phase, 298.15 K, from a machine-learned potential, ±0.3 kcal/mol)

isomer: relative enthalpy (kcal/mol)
NN[C@@H](O[C@H](Br)Cc1cnno1)c1cccc(C(=O)Cl)c1: 3.1
NN[C@@H](O[C@@H](Br)Cc1cnno1)c1cccc(C(=O)Cl)c1: 0.0